Bond lengths and angles (computed, isolated molecules, atoms numbered as in the SMILES, hydrogens last)

**Fc1cccc(-c2ccccc2)n1**

bond	length (Å)
F1-C2	1.335
C2:C3	1.388
C3:C4	1.384
C4:C5	1.391
C5:C6	1.393
C6-C7	1.479
C7:C8	1.397
C8:C9	1.388
C9:C10	1.391
C10:C11	1.390
C11:C12	1.389
C6:N13	1.347
N13:C2	1.304
C12:C7	1.397

angle	value (degrees)
F1-C2-C3	118.0
F1-C2-N13	115.8
C3-C2-N13	126.3
C2-C3-C4	116.0
C3-C4-C5	119.5
C4-C5-C6	119.1
C5-C6-C7	122.2
C5-C6-N13	121.5
C7-C6-N13	116.4
C6-C7-C8	119.6
C6-C7-C12	121.4
C8-C7-C12	119.0
C7-C8-C9	120.4
C8-C9-C10	120.3

**Fc1cccc(Cc2ccccc2)n1**

bond	length (Å)
F1-C2	1.335
C2:C3	1.388
C3:C4	1.384
C4:C5	1.392
C5:C6	1.389
C6-C7	1.505
C7-C8	1.510
C8:C9	1.394
C9:C10	1.390
C10:C11	1.391
C11:C12	1.390
C12:C13	1.391
C6:N14	1.344
N14:C2	1.306
C13:C8	1.394

angle	value (degrees)
F1-C2-C3	118.0
F1-C2-N14	115.8
C3-C2-N14	126.2
C2-C3-C4	116.2
C3-C4-C5	119.3
C4-C5-C6	119.0
C5-C6-C7	121.7
C5-C6-N14	122.1
C7-C6-N14	116.2
C6-C7-C8	110.8
C7-C8-C9	120.4
C7-C8-C13	120.7
C9-C8-C13	119.0
C8-C9-C10	120.5

**N#Cc1cccc(C=O)n1**

bond	length (Å)
N1#C2	1.157
C2-C3	1.443
C3:C4	1.393
C4:C5	1.389
C5:C6	1.385
C6:C7	1.393
C7-C8	1.491
C8=O9	1.207
C7:N10	1.333
N10:C3	1.336

angle	value (degrees)
N1-C2-C3	177.7
C2-C3-C4	119.4
C2-C3-N10	116.7
C4-C3-N10	123.9
C3-C4-C5	118.3
C4-C5-C6	118.7
C5-C6-C7	118.3
C6-C7-C8	120.8
C6-C7-N10	124.1
C8-C7-N10	115.1
C7-C8-O9	122.9
C7-N10-C3	116.8